**Conformers (computed, gas phase, atoms numbered as in the SMILES, hydrogens last, from a machine-learned potential, ±0.004 eV)**

**CC(C)C[C@@H](C)OC(=O)C[S@](C)=O**

| conformer | shape | relative energy (eV) |
| --- | --- | --- |
| 1 | C1-C2-C4-C5 -58°; C2-C4-C5-C6 -178°; C4-C5-O7-C8 147°; C5-O7-C8-O9 4°; O7-C8-C10-S11 95° | 0.000 |
| 2 | C1-C2-C4-C5 179°; C2-C4-C5-C6 -177°; C4-C5-O7-C8 155°; C5-O7-C8-O9 -1°; O7-C8-C10-S11 -99° | 0.057 |
| 3 | C1-C2-C4-C5 180°; C2-C4-C5-C6 61°; C4-C5-O7-C8 151°; C5-O7-C8-O9 5°; O7-C8-C10-S11 96° | 0.077 |
| 4 | C1-C2-C4-C5 67°; C2-C4-C5-C6 163°; C4-C5-O7-C8 160°; C5-O7-C8-O9 0°; O7-C8-C10-S11 107° | 0.090 |

**CC(C)[C@@H](O)c1n[nH]c(C(F)F)c1/N=C/c1snnc1C#N**

| conformer | shape | relative energy (eV) |
| --- | --- | --- |
| 1 | C1-C2-C4-O5 178°; C2-C4-O5-H31 -171°; C2-C4-C6-N7 116°; N8-C9-C10-F11 85°; C9-C13-N14-C15 163° | 0.000 |
| 2 | C1-C2-C4-O5 177°; C2-C4-O5-H31 -58°; C2-C4-C6-N7 113°; N8-C9-C10-F11 -34°; C9-C13-N14-C15 164° | 0.001 |
| 3 | C1-C2-C4-O5 -179°; C2-C4-O5-H31 -173°; C2-C4-C6-N7 114°; N8-C9-C10-F11 80°; C9-C13-N14-C15 164° | 0.041 |
| 4 | C1-C2-C4-O5 175°; C2-C4-O5-H31 -52°; C2-C4-C6-N7 99°; N8-C9-C10-F11 -35°; C9-C13-N14-C15 163° | 0.054 |
| 5 | C1-C2-C4-O5 58°; C2-C4-O5-H31 71°; C2-C4-C6-N7 105°; N8-C9-C10-F11 -105°; C9-C13-N14-C15 -26°; hydrogen bond O5-H···N14 2.24 Å | 0.093 |

**CC(C)[C@@H](O)c1n[nH]c(C(F)F)c1/N=C\c1snnc1C#N**

| conformer | shape | relative energy (eV) |
| --- | --- | --- |
| 1 | C1-C2-C4-O5 -177°; C2-C4-O5-H31 -167°; C2-C4-C6-N7 124°; N8-C9-C10-F11 105°; C9-C13-N14-C15 95° | 0.000 |
| 2 | C1-C2-C4-O5 -57°; C2-C4-O5-H31 102°; C2-C4-C6-N7 -104°; N8-C9-C10-F11 116°; C9-C13-N14-C15 85°; hydrogen bond O5-H···N7 2.17 Å | 0.036 |
| 3 | C1-C2-C4-O5 -57°; C2-C4-O5-H31 -156°; C2-C4-C6-N7 103°; N8-C9-C10-F11 105°; C9-C13-N14-C15 97° | 0.063 |

**CO[C@@H]1C[C@@H]2CC[C@H]2[C@@H]1N(C)C/C=C/c1ccccn1**

| conformer | shape | relative energy (eV) |
| --- | --- | --- |
| 1 | C1-O2-C3-C4 -71°; C8-C9-N10-C11 58°; C9-N10-C12-C13 170°; N10-C12-C13-C14 124°; C13-C14-C15-C16 177° | 0.000 |
| 2 | C1-O2-C3-C4 -73°; C8-C9-N10-C11 -179°; C9-N10-C12-C13 -87°; N10-C12-C13-C14 -18°; C13-C14-C15-C16 178° | 0.009 |
| 3 | C1-O2-C3-C4 55°; C8-C9-N10-C11 55°; C9-N10-C12-C13 160°; N10-C12-C13-C14 -13°; C13-C14-C15-C16 180° | 0.018 |
| 4 | C1-O2-C3-C4 57°; C8-C9-N10-C11 54°; C9-N10-C12-C13 165°; N10-C12-C13-C14 124°; C13-C14-C15-C16 -1° | 0.034 |
| 5 | C1-O2-C3-C4 -71°; C8-C9-N10-C11 57°; C9-N10-C12-C13 158°; N10-C12-C13-C14 -15°; C13-C14-C15-C16 16° | 0.056 |

**CO[C@@H]1C[C@@H]2CC[C@H]2[C@@H]1N(C)C/C=C\c1ccccn1**

| conformer | shape | relative energy (eV) |
| --- | --- | --- |
| 1 | C1-O2-C3-C4 -73°; C8-C9-N10-C11 59°; C9-N10-C12-C13 168°; N10-C12-C13-C14 160°; C13-C14-C15-C16 -165° | 0.000 |
| 2 | C1-O2-C3-C4 -153°; C8-C9-N10-C11 -40°; C9-N10-C12-C13 164°; N10-C12-C13-C14 168°; C13-C14-C15-C16 -171° | 0.034 |
| 3 | C1-O2-C3-C4 -151°; C8-C9-N10-C11 -35°; C9-N10-C12-C13 -67°; N10-C12-C13-C14 110°; C13-C14-C15-C16 171° | 0.035 |
| 4 | C1-O2-C3-C4 -152°; C8-C9-N10-C11 -36°; C9-N10-C12-C13 -62°; N10-C12-C13-C14 -104°; C13-C14-C15-C16 175° | 0.057 |
| 5 | C1-O2-C3-C4 -74°; C8-C9-N10-C11 -173°; C9-N10-C12-C13 82°; N10-C12-C13-C14 -155°; C13-C14-C15-C16 166° | 0.067 |

**Cc1ccc(C(=O)CC(=O)Cl)cc1**

| conformer | shape | relative energy (eV) |
| --- | --- | --- |
| 1 | C4-C5-C6-O7 11°; C5-C6-C8-C9 60°; C6-C8-C9-O10 -125° | 0.000 |
| 2 | C4-C5-C6-O7 172°; C5-C6-C8-C9 -62°; C6-C8-C9-O10 125° | 0.000 |
| 3 | C4-C5-C6-O7 1°; C5-C6-C8-C9 175°; C6-C8-C9-O10 101° | 0.014 |
| 4 | C4-C5-C6-O7 1°; C5-C6-C8-C9 73°; C6-C8-C9-O10 7° | 0.017 |